Calculated conformers of COC(=O)c1cccc(CN)c1OC(C)=O (gas phase, atoms numbered as in the SMILES, hydrogens last, from a machine-learned potential, ±0.4 kJ/mol)

conformer,shape,relative energy (kJ/mol)
1,C1-O2-C3-O4 -1°; O2-C3-C5-C6 -18°; C8-C9-C10-N11 -89°; C9-C10-N11-H25 64°; C9-C12-O13-C14 -97°,0.0
2,C1-O2-C3-O4 -1°; O2-C3-C5-C6 -20°; C8-C9-C10-N11 -77°; C9-C10-N11-H25 -176°; C9-C12-O13-C14 -92°,2.1
3,C1-O2-C3-O4 -1°; O2-C3-C5-C6 -1°; C8-C9-C10-N11 -7°; C9-C10-N11-H25 -72°; C9-C12-O13-C14 -108°,3.6
4,C1-O2-C3-O4 -1°; O2-C3-C5-C6 -169°; C8-C9-C10-N11 -107°; C9-C10-N11-H25 -57°; C9-C12-O13-C14 96°,5.7